# Isomers of C6H10BrNO2, computed (gas phase, 298.15 K, ±0.8 kJ/mol)

isomer	relative enthalpy (kJ/mol)
CO/C(CBr)=N\CC(C)=O	14
CO/C(CBr)=N/CC(C)=O	0